Computed bonds broken and formed (gas phase, 298.15 K, bond dissociation enthalpies in kJ/mol, machine-learned potential, ±2 kJ/mol)

O=C1CCC1Cc1ccccc1 + O (water) -> Oc1ccccc1 (phenol) + CC1CCC1=O
Broken: C-C in O=C1CCC1Cc1ccccc1 429, O-H in O (water) 496
Formed: C-O in Oc1ccccc1 (phenol) 466, C-H in CC1CCC1=O 422
ΔH = 925 - 888 = 37 kJ/mol